Conformers of C=CCCCC[Si](C)(C)C, computed (gas phase, atoms numbered as in the SMILES, hydrogens last, ±0.4 kJ/mol)

conformer: shape | relative energy (kJ/mol)
1: C1-C2-C3-C4 117°; C2-C3-C4-C5 179°; C3-C4-C5-C6 180°; C4-C5-C6-Si7 -179°; C5-C6-Si7-C8 -60° | 0.0
2: C1-C2-C3-C4 120°; C2-C3-C4-C5 -61°; C3-C4-C5-C6 -62°; C4-C5-C6-Si7 -176°; C5-C6-Si7-C8 -60° | 0.2
3: C1-C2-C3-C4 -117°; C2-C3-C4-C5 -176°; C3-C4-C5-C6 -64°; C4-C5-C6-Si7 -176°; C5-C6-Si7-C8 -179° | 1.9
4: C1-C2-C3-C4 -118°; C2-C3-C4-C5 178°; C3-C4-C5-C6 65°; C4-C5-C6-Si7 176°; C5-C6-Si7-C8 -61° | 2.1
5: C1-C2-C3-C4 -114°; C2-C3-C4-C5 -64°; C3-C4-C5-C6 -178°; C4-C5-C6-Si7 179°; C5-C6-Si7-C8 61° | 2.4